Distorted molecules: computed positions (Å), displacements from the relaxed shape (Å), forces (kJ/mol/Å, ±0.9) and work on the way back, half of force times distance (kJ/mol); atoms in the order of the SMILES, hydrogens last

C=CC/C=C/[C@@H](C=O)C(C)=O

atom x y z dx dy dz Fx Fy Fz work
C1 -1.874 -1.541 -3.635 0.000 0.000 0.000 -170.9 154.0 -583.6 0.0
C2 -1.219 -1.594 -2.584 0.098 0.128 -0.145 -204.5 -533.6 883.7 108.2
C3 -0.037 -1.073 -1.997 0.000 0.000 0.000 206.9 159.9 -48.5 0.0
C4 -0.255 -0.186 -0.807 0.000 0.000 0.000 -22.9 -1.7 -1.1 0.0
C5 0.332 -0.364 0.377 0.000 0.000 0.000 0.8 -3.6 -7.0 0.0
C6 0.096 0.529 1.565 0.000 0.000 0.000 -0.2 0.9 -3.6 0.0
C7 -0.539 -0.274 2.686 0.000 0.000 0.000 0.4 -0.8 -1.8 0.0
O8 -1.652 -0.063 3.094 0.000 0.000 0.000 -0.5 1.3 0.9 0.0
C9 1.446 1.065 2.038 0.000 0.000 0.000 -2.8 4.6 -1.9 0.0
C10 1.696 2.530 1.829 0.000 0.000 0.000 -1.0 -1.2 -2.3 0.0
O11 2.256 0.317 2.536 0.000 0.000 0.000 3.1 -3.1 1.8 0.0
H12 -1.410 -0.904 -4.378 0.000 0.000 0.000 -32.1 12.2 -71.4 0.0
H13 -2.802 -2.024 -3.904 0.000 0.000 0.000 15.4 -5.5 34.0 0.0
H14 -1.806 -2.362 -1.712 0.000 0.000 0.000 149.9 190.5 -209.7 0.0
H15 0.366 -0.486 -2.826 0.000 0.000 0.000 75.5 42.1 16.6 0.0
H16 0.701 -1.835 -1.742 0.000 0.000 0.000 -19.8 -11.2 -9.8 0.0
H17 -0.956 0.633 -0.935 0.000 0.000 0.000 1.3 -2.4 -0.4 0.0
H18 1.033 -1.178 0.528 0.000 0.000 0.000 -0.5 -1.6 0.5 0.0
H19 -0.583 1.340 1.302 0.000 0.000 0.000 0.4 -0.3 0.3 0.0
H20 0.092 -1.074 3.103 0.000 0.000 0.000 0.6 -0.9 0.3 0.0
H21 1.541 2.780 0.778 0.000 0.000 0.000 0.6 -0.5 1.4 0.0
H22 2.704 2.788 2.133 0.000 0.000 0.000 1.4 0.1 0.6 0.0
H23 0.970 3.106 2.405 0.000 0.000 0.000 -0.8 0.6 1.0 0.0

Sum of the work: 108.2 kJ/mol. Energy above the relaxed shape: 121.3 kJ/mol

O=C(C(=O)c1ccc(F)cc1)c1ccccc1

atom x y z dx dy dz Fx Fy Fz work
O1 0.673 0.687 -2.019 0.017 0.021 0.030 -47.8 108.1 -277.1 3.4
C2 0.806 0.112 -1.000 -0.021 -0.003 -0.022 99.1 -117.1 304.5 4.2
C3 0.802 0.979 0.277 0.012 -0.002 -0.005 25.8 -58.3 30.9 -0.1
O4 1.801 1.000 0.988 0.021 -0.013 0.000 -66.9 9.2 -53.0 0.8
C5 -0.423 1.748 0.553 0.000 -0.039 -0.004 -31.1 102.2 94.4 2.2
C6 -1.589 1.717 -0.217 -0.022 0.013 0.022 208.7 -116.5 -67.2 3.8
C7 -2.664 2.475 0.078 0.030 0.025 0.000 -189.0 7.8 -48.4 2.7
C8 -2.651 3.275 1.185 -0.003 0.004 -0.005 111.4 23.9 87.0 0.3
F9 -3.706 3.981 1.513 0.025 -0.014 0.015 -101.3 51.8 3.3 1.6
C10 -1.530 3.388 2.002 -0.002 0.011 0.003 21.7 -117.8 -94.8 0.8
C11 -0.431 2.596 1.677 -0.020 -0.029 0.002 127.9 42.8 65.3 1.8
C12 1.113 -1.347 -0.859 0.000 -0.013 -0.007 -7.7 -13.9 -1.3 -0.1
C13 1.292 -1.973 0.400 -0.014 -0.025 0.013 -19.4 65.3 -106.9 1.4
C14 1.513 -3.320 0.485 -0.023 -0.003 0.035 48.0 -44.0 -156.4 3.2
C15 1.615 -4.060 -0.711 0.044 0.012 0.005 -51.7 -97.7 67.1 1.6
C16 1.395 -3.484 -1.938 0.020 -0.023 0.015 7.6 114.0 -70.1 1.8
C17 1.175 -2.102 -2.030 0.029 -0.005 -0.008 -12.3 -44.1 72.3 0.4
H18 -1.557 1.104 -1.099 0.022 0.034 0.013 -34.5 -10.3 -20.2 0.7
H19 -3.560 2.387 -0.531 0.031 -0.021 -0.010 13.3 22.0 15.6 0.1
H20 -1.537 4.004 2.862 0.009 -0.031 0.007 -3.9 52.4 55.4 0.6
H21 0.511 2.691 2.286 0.028 0.018 0.007 -110.2 -26.5 -65.8 2.0
H22 1.286 -1.372 1.265 -0.011 -0.011 -0.028 -8.6 49.4 84.3 1.4
H23 1.706 -3.804 1.404 0.015 -0.012 -0.004 0.0 -28.6 80.0 0.0
H24 1.745 -5.146 -0.678 -0.007 -0.009 -0.015 14.5 42.3 15.1 0.4
H25 1.415 -4.037 -2.865 0.012 0.015 -0.007 7.1 -29.1 13.5 0.2
H26 1.012 -1.619 -2.973 0.022 -0.018 -0.003 -1.1 12.5 -27.8 0.1

Sum of the work: 35.2 kJ/mol. Energy above the relaxed shape: 34.6 kJ/mol

CC(C)(C)/C=C/P(=O)(O)O

atom x y z dx dy dz Fx Fy Fz work
C1 0.945 1.096 -1.509 0.005 0.012 0.022 0.6 -13.8 -43.7 0.6
C2 0.945 0.851 -0.012 -0.020 0.002 0.016 132.0 -21.5 -5.7 1.4
C3 2.363 0.336 0.377 0.020 0.010 -0.013 -91.7 -21.4 99.6 1.7
C4 0.694 2.142 0.755 0.009 -0.022 0.048 -0.7 138.5 -193.2 6.2
C5 -0.046 -0.185 0.425 0.015 -0.029 0.009 -155.2 -40.6 -179.9 1.4
C6 -0.963 -0.832 -0.370 -0.040 -0.013 -0.010 183.2 99.6 112.2 4.9
P7 -2.071 -1.967 0.376 -0.011 -0.011 0.005 131.8 16.3 93.1 0.6
O8 -2.017 -2.084 1.828 -0.028 0.001 0.004 26.1 -7.0 35.3 0.3
O9 -1.766 -3.257 -0.457 0.024 0.002 0.031 20.0 -12.4 -53.1 0.6
O10 -3.473 -1.537 -0.097 0.040 -0.002 0.048 -220.8 58.1 -72.2 6.2
H11 -0.020 1.461 -1.848 0.010 -0.003 0.009 -14.3 10.3 -8.0 0.1
H12 1.157 0.167 -2.057 0.006 0.002 0.022 -4.7 18.2 14.4 -0.2
H13 1.708 1.826 -1.814 0.011 0.007 -0.011 -20.2 -16.4 28.3 0.3
H14 2.594 -0.603 -0.113 0.018 0.005 0.008 2.7 -11.2 -7.9 0.0
H15 3.126 1.061 0.156 0.015 0.003 0.016 23.5 37.0 -24.1 0.0
H16 2.370 0.178 1.472 -0.013 0.032 0.007 15.9 -8.1 -44.7 0.4
H17 1.438 2.934 0.483 -0.012 0.033 0.023 -24.6 -78.9 17.9 0.9
H18 -0.258 2.590 0.423 0.029 0.021 0.002 9.4 -31.1 46.8 0.1
H19 0.735 2.013 1.799 0.046 -0.004 0.012 -17.3 -19.5 123.2 -0.4
H20 -0.116 -0.380 1.466 -0.026 -0.025 -0.019 13.8 -16.8 86.4 0.8
H21 -0.966 -0.680 -1.436 -0.009 -0.002 -0.002 -12.6 -1.0 -19.2 -0.1
H22 -2.280 -4.005 -0.177 0.013 0.012 -0.002 -28.2 -52.7 15.6 0.5
H23 -3.989 -1.078 0.580 0.008 0.014 0.024 31.2 -25.7 -21.0 0.3

Sum of the work: 26.6 kJ/mol. Energy above the relaxed shape: 26.4 kJ/mol

C#CC[C@@H](N)Cc1cccs1

atom x y z dx dy dz Fx Fy Fz work
C1 -0.163 4.107 1.895 -0.031 0.077 0.040 210.5 -650.9 37.6 27.6
C2 0.245 2.919 1.967 0.026 0.041 0.084 -116.5 252.6 -27.6 -2.5
C3 0.626 1.436 1.925 0.001 -0.038 0.055 -66.7 235.8 -127.1 8.0
C4 -0.009 0.774 0.688 -0.042 0.058 0.005 523.0 -190.3 16.6 16.5
N5 0.506 1.344 -0.553 -0.022 0.032 -0.004 202.9 -457.2 237.6 10.0
C6 0.469 -0.802 0.753 0.003 -0.054 0.015 -101.5 283.6 34.9 7.5
C7 -0.145 -1.525 -0.349 -0.038 0.034 0.032 237.7 -72.1 -243.8 9.6
C8 0.507 -1.881 -1.552 0.013 0.046 0.002 -456.7 -156.2 72.5 6.5
C9 -0.332 -2.676 -2.459 0.040 -0.034 -0.032 -144.2 225.9 403.9 13.2
C10 -1.604 -2.770 -1.889 0.017 0.034 0.014 -36.3 -118.0 -134.8 3.3
S11 -1.726 -2.020 -0.347 0.019 0.070 0.003 -140.2 -85.4 -40.9 4.4
H12 -0.379 5.087 1.810 0.055 0.039 -0.039 -61.6 243.6 -13.0 -3.3
H13 0.250 0.964 2.803 -0.058 -0.036 0.002 -4.5 -35.0 73.4 -0.8
H14 1.713 1.407 1.854 -0.001 -0.007 0.040 -8.5 -29.0 9.5 -0.3
H15 -1.004 0.753 0.741 0.058 -0.002 -0.025 -402.6 18.4 37.2 12.2
H16 0.246 2.217 -0.619 0.004 -0.066 -0.015 -158.2 545.4 -61.4 17.9
H17 0.171 0.816 -1.299 0.036 -0.018 0.051 -58.5 -81.3 -149.8 4.1
H18 0.142 -1.166 1.719 -0.031 0.006 0.019 10.1 -20.3 19.0 0.0
H19 1.539 -0.774 0.676 -0.016 0.013 0.006 47.6 -20.7 0.1 0.5
H20 1.459 -1.699 -1.783 -0.065 -0.010 -0.006 353.5 89.4 -45.7 11.8
H21 -0.108 -2.960 -3.421 -0.027 0.060 -0.026 60.2 -75.8 -172.8 0.8
H22 -2.476 -3.343 -2.333 -0.009 -0.036 0.005 110.8 97.7 74.6 2.1

Sum of the work: 149.0 kJ/mol. Energy above the relaxed shape: 146.2 kJ/mol

CC(=O)CC[C@@H](C#N)C(F)F

atom x y z dx dy dz Fx Fy Fz work
C1 -0.466 -2.775 1.392 0.000 0.000 0.000 28.9 3.2 -72.3 0.0
C2 0.151 -1.715 0.521 0.000 0.000 0.000 204.8 -125.6 -634.0 0.0
O3 0.592 -1.990 -0.839 0.074 -0.046 -0.226 -254.1 157.8 781.6 101.4
C4 0.295 -0.338 1.135 0.000 0.000 0.000 18.1 -37.4 -70.3 0.0
C5 0.813 0.708 0.164 0.000 0.000 0.000 2.9 10.1 -2.0 0.0
C6 -0.178 1.018 -0.964 0.000 0.000 0.000 -3.9 -2.3 -2.8 0.0
C7 -1.456 1.493 -0.426 0.000 0.000 0.000 -0.9 1.3 0.9 0.0
N8 -2.452 1.828 0.055 0.000 0.000 0.000 1.8 -1.3 0.3 0.0
C9 0.406 2.029 -1.931 0.000 0.000 0.000 2.8 -0.9 -0.3 0.0
F10 -0.465 2.278 -2.935 0.000 0.000 0.000 -0.2 -0.1 1.0 0.0
F11 0.649 3.204 -1.301 0.000 0.000 0.000 0.2 1.4 0.2 0.0
H12 -0.467 -3.728 0.873 0.000 0.000 0.000 -2.2 -1.5 3.7 0.0
H13 0.086 -2.859 2.328 0.000 0.000 0.000 5.7 4.9 -2.5 0.0
H14 -1.487 -2.488 1.646 0.000 0.000 0.000 -0.2 4.9 -5.2 0.0
H15 0.977 -0.433 1.983 0.000 0.000 0.000 1.9 -5.8 -1.0 0.0
H16 -0.667 -0.041 1.561 0.000 0.000 0.000 -4.5 -6.4 -3.2 0.0
H17 1.737 0.353 -0.293 0.000 0.000 0.000 -2.0 -2.2 1.2 0.0
H18 1.032 1.630 0.701 0.000 0.000 0.000 -0.9 1.1 1.7 0.0
H19 -0.367 0.108 -1.536 0.000 0.000 0.000 2.4 -1.1 2.6 0.0
H20 1.341 1.674 -2.364 0.000 0.000 0.000 -0.6 0.0 0.1 0.0

Sum of the work: 101.4 kJ/mol. Energy above the relaxed shape: 133.2 kJ/mol